Computed enthalpies of isomers of C9H17ClOSi (isolated molecules, 298.15 K, ±0.2 kcal/mol):

| isomer | ΔH relative to the lowest isomer listed (kcal/mol) |
| --- | --- |
| C=C(CCl)CO/C=C/[Si](C)(C)C | 0.0 |
| C=C(CCl)CO/C=C\[Si](C)(C)C | 0.8 |